# Computed electron affinities of radicals (gas phase, 298.15 K, ±0.02 eV)

radical: anion, electron affinity (eV)
- C=C([O])Cc1ccco1: C=C([O-])Cc1ccco1, 2.046